# Heats of reaction, calculated (isolated molecules, 298.15 K, machine-learned potential, ±2 kJ/mol)

{"reaction": "CC(=NO)S(C)(=O)=O + chlorine (ClCl) = CC(=NO)S(=O)(=O)CCl + hydrogen chloride (Cl)", "type": "chlorination of a saturated carbon", "delta_h_kj_per_mol": -89.9, "delta_g_kj_per_mol": -87.3, "log10_k": 15.3}
{"reaction": "CC(=NO)S(C)(=O)=O + methane (C) = ethane (CC) + CS(=O)(=O)C=NO", "type": "exchange of groups with methane", "delta_h_kj_per_mol": 42.7, "delta_g_kj_per_mol": 40.7, "log10_k": -7.1}
{"reaction": "CC(=NO)c1ccco1 + chlorine (ClCl) = CC(=NO)c1cc(Cl)co1 + hydrogen chloride (Cl)", "type": "chlorination of the aromatic ring", "delta_h_kj_per_mol": -108.3, "delta_g_kj_per_mol": -106.4, "log10_k": 18.6}
{"reaction": "CC(=NO)c1ccco1 + methane (C) = CC=NO + 2-methylfuran (Cc1ccco1)", "type": "exchange of groups with methane", "delta_h_kj_per_mol": 29.1, "delta_g_kj_per_mol": 18.0, "log10_k": -3.2}
{"reaction": "CC(=NO)c1cccs1 + methane (C) = CC=NO + 2-methylthiophene (Cc1cccs1)", "type": "exchange of groups with methane", "delta_h_kj_per_mol": 35.0, "delta_g_kj_per_mol": 21.9, "log10_k": -3.8}
{"reaction": "CC(=NO)c1cccs1 + hydrogen ([H][H]) = CC(NO)c1cccs1", "type": "hydrogenation of the C=N bond", "delta_h_kj_per_mol": -43.3, "delta_g_kj_per_mol": -9.2, "log10_k": 1.6}
{"reaction": "CC(=O)CC(S)=NO + chlorine (ClCl) = CC(=O)C(Cl)C(S)=NO + hydrogen chloride (Cl)", "type": "chlorination of a saturated carbon", "delta_h_kj_per_mol": -104.2, "delta_g_kj_per_mol": -101.6, "log10_k": 17.8}
{"reaction": "CC(=O)CC(S)=NO + hydroxylamine (NO) = CC(CC(S)=NO)=NO + water (O)", "type": "oxime formation", "delta_h_kj_per_mol": -50.3, "delta_g_kj_per_mol": -44.5, "log10_k": 7.8}
{"reaction": "CC(=O)CCC=NO + chlorine (ClCl) = O=C(CCl)CCC=NO + hydrogen chloride (Cl)", "type": "chlorination of a saturated carbon", "delta_h_kj_per_mol": -105.9, "delta_g_kj_per_mol": -103.0, "log10_k": 18.0}
{"reaction": "CC(=O)CCC=NO + hydrogen ([H][H]) = CC(O)CCC=NO", "type": "hydrogenation of the C=O bond", "delta_h_kj_per_mol": -54.1, "delta_g_kj_per_mol": -16.4, "log10_k": 2.9}
{"reaction": "CC(=O)NC(C)=NO + hydrogen ([H][H]) = CC(=O)NC(C)NO", "type": "hydrogenation of the C=N bond", "delta_h_kj_per_mol": -42.6, "delta_g_kj_per_mol": -7.2, "log10_k": 1.3}
{"reaction": "CC(=O)NCC=NO + methane (C) = CC=NO + N-methylacetamide (CNC(C)=O)", "type": "exchange of groups with methane", "delta_h_kj_per_mol": 15.4, "delta_g_kj_per_mol": 3.7, "log10_k": -0.6}
{"reaction": "CC(=O)NCC=NO + water (O) = acetic acid (CC(=O)O) + NCC=NO", "type": "hydrolysis of the C(=O)-N bond", "delta_h_kj_per_mol": 25.0, "delta_g_kj_per_mol": 20.1, "log10_k": -3.5}
{"reaction": "CC(=O)OC(C)=NO + methane (C) = ethane (CC) + CC(=O)OC=NO", "type": "exchange of groups with methane", "delta_h_kj_per_mol": 31.3, "delta_g_kj_per_mol": 27.8, "log10_k": -4.9}
{"reaction": "CC(=O)OC(C)=NO + water (O) = acetic acid (CC(=O)O) + CC(O)=NO", "type": "hydrolysis of the C(=O)-O bond", "delta_h_kj_per_mol": -38.3, "delta_g_kj_per_mol": -42.9, "log10_k": 7.5}